**Bonds broken and formed (calculated, isolated molecules, 298.15 K, bond dissociation enthalpies in kcal/mol, from a machine-learned potential, ±0.5 kcal/mol)**

C=CC=CC(=O)C(C)C + hydrogen ([H][H]) → C=CC=CC=O + propane (CCC): ΔH -3.3 kcal/mol
  broken: C-C in C=CC=CC(=O)C(C)C 81.4, H-H in hydrogen ([H][H]) 104.1
  formed: C-H in C=CC=CC=O 90.4, C-H in propane (CCC) 98.4

CC(=O)NC(=O)CC=O + chlorine (ClCl) → hydrogen chloride (Cl) + O=CCC(=O)NC(=O)CCl: ΔH -25.3 kcal/mol
  broken: H-C in CC(=O)NC(=O)CC=O 98.0, Cl-Cl in chlorine (ClCl) 57.8
  formed: H-Cl in hydrogen chloride (Cl) 103.0, C-Cl in O=CCC(=O)NC(=O)CCl 78.1